Electron affinities of radicals, calculated (gas phase, 298.15 K, ±1.9 kJ/mol):

| radical | anion | electron affinity (kJ/mol) |
| --- | --- | --- |
| COC1CCN([O])C1 | COC1CCN([O-])C1 | 57 |